Geometry (calculated, gas phase, Å, at the energy minimum):

34
C11H21NS
C 0.6671 0.0831 -1.2364
H 2.4656 2.7699 -0.0179
S -1.2727 0.6709 1.1961
N -0.7239 -0.3515 -1.3006
H -3.6229 0.6488 -0.4037
H -1.2879 0.3936 -1.6940
H -2.2640 -2.5624 -1.8065
H 1.0098 0.2775 -2.2543
C 0.4769 1.1526 1.0724
H -0.6033 -1.4867 0.4007
H 1.0607 0.1656 2.8849
H 0.5079 2.1339 1.5550
H -3.3932 -0.2853 -1.8913
C 1.4004 0.2168 1.8506
H -3.6432 -3.0833 -0.8293
H 2.6979 1.8388 -1.4868
H 2.9274 1.6689 2.2712
H -1.9977 -3.3491 -0.2491
C 2.3815 1.7657 -0.4435
C -2.6419 -2.6547 -0.7891
H 3.4971 0.0096 2.3234
C 3.3079 0.8317 0.3305
C -3.6392 -0.3534 -0.8302
H 1.2532 -0.7596 -0.8640
H 1.3320 -0.7967 1.4476
H 0.2994 2.1318 -0.8152
C -2.6742 -1.2900 -0.1106
C -1.2583 -0.7163 -0.0125
C 2.8484 0.6956 1.7771
H -3.0236 -1.4202 0.9174
C 0.9130 1.3328 -0.3869
H 3.3266 -0.1550 -0.1389
H 4.3290 1.2135 0.2918
H -4.6559 -0.7371 -0.7580

Structure: CC(C)[C@H]1NC[C@@H]2CCCC[C@@H]2S1

48
C17H25N3O3
H -1.9260 4.5164 1.3205
N 2.2304 -1.3450 -0.7090
C -1.1189 4.0678 0.7588
C -2.3394 -2.0111 1.7069
H -1.6202 -1.3635 -0.8997
C -0.2082 -1.4191 -2.4706
H -2.1408 2.1893 0.4934
H 3.2574 -1.3789 -2.5274
H 0.1267 5.8163 0.8385
H 3.1624 -1.4830 -0.3472
N 0.3704 -1.0872 2.0622
H 1.3296 -1.6887 -3.9454
H -1.8954 -0.0982 3.6441
H 1.9870 0.2182 2.1458
H -0.3790 -0.4187 -2.8692
C 2.2945 -1.0623 -2.1350
C 0.0322 4.7998 0.4851
C 0.0214 -0.2557 -0.1617
O 2.5738 -3.6950 -2.9128
H -0.2196 -2.3592 -0.5270
C 1.6887 -0.6691 1.5858
H 2.4281 -1.4492 1.7607
O 0.5300 -3.9988 -2.2758
H -0.3412 0.7830 1.6539
H 1.9383 4.7907 -0.5013
O -0.3694 0.9078 -0.9324
C 1.5587 -0.3281 0.0879
C -2.4807 0.2232 2.7820
C -1.2428 2.7603 0.3051
H 1.9766 0.6647 -0.1108
C -0.5347 -1.4192 -0.9759
H -3.4163 -2.1408 1.8109
H -2.3538 1.3004 2.6734
H 1.7082 2.4702 -1.3287
H -2.0124 -2.6248 0.8706
N 1.4481 -3.2943 -2.6581
C -0.5313 -0.2335 1.2926
C -0.2076 2.1721 -0.4178
H 0.2195 -2.0527 1.7896
C 1.1975 -1.8123 -2.8694
C -2.0153 -0.5271 1.5353
C 0.9328 2.9123 -0.7194
H -1.8744 -2.3929 2.6162
H -3.5317 0.0218 2.9892
H -0.9060 -2.0876 -2.9717
H 2.1699 0.0053 -2.3517
C 1.0511 4.2214 -0.2625
H -2.5684 -0.1447 0.6717

Structure: CC(C)[C@H]1NC[C@H]2NC[C@@H]([N+](=O)[O-])CC[C@]21Oc1ccccc1